**Bridge cut from silicon carbide, C17H54Si19, heated, 1.5 ps at each temperature, calculated**

temperature (K)  bonds left from before heating  pieces  outcome
300              100%                            1       holds its shape
700              100%                            1       holds its shape
1100             100%                            1       holds its shape
1600             100%                            1       holds its shape
2200             100%                            1       holds its shape

---

**Castle cut from gallium nitride, Ga10N10**

Root-mean-square spreads of the atoms along three axes (Å): as cut 5.0 × 2.3 × 0.8, relaxed 3.2 × 2.4 × 0.4

Energy released: 16.1 eV, ±2%

---

**Elephant cut from zinc sulfide, Zn26S26, heated, 1.5 ps at each temperature**

temperature (K): 300, 700, 1100, 1600, 2200
bonds left from before heating: 97%, 97%, 88%, 80%, 75%
pieces: 1, 1, 1, 1, 1
outcome: bends but holds, bends but holds, bends but holds, rearranges, rearranges

---

**Gate cut from copper, Cu40**

Root-mean-square spreads of the atoms along three axes (Å): as cut 7.2 × 2.3 × 0.9, relaxed 3.4 × 1.7 × 1.6

Energy released: 22.1 eV, error not measured

As cut (Å):
Cu (-10.75, 0.02, 7.18); Cu (-10.78, 1.80, 5.39); Cu (-9.02, 0.02, 5.38); Cu (-8.99, 1.81, 7.16); Cu (-7.17, -0.01, 0.00); Cu (-7.20, 0.01, 3.63); Cu (-7.17, 0.03, 7.23); Cu (-7.20, 1.78, 1.76); Cu (-7.20, 1.82, 5.36); Cu (-5.39, -0.04, 1.82); Cu (-5.39, -0.02, 5.42); Cu (-5.41, 1.80, -0.03); Cu (-5.33, 1.80, 3.58); Cu (-5.36, 1.83, 7.18); Cu (-3.60, -0.03, 7.16); Cu (-3.56, 1.80, 5.37); Cu (-1.81, -0.03, 5.41); Cu (-1.77, 1.80, 7.21); Cu (-0.00, -0.00, 7.18); Cu (0.01, 1.84, 5.39); Cu (1.80, -0.01, 5.40); Cu (1.81, 1.82, 7.17); Cu (3.59, 0.02, 7.16); Cu (3.56, 1.84, 5.37); Cu (5.34, -0.00, 5.35); Cu (5.38, 1.78, 7.19); Cu (7.21, 0.02, 0.02); Cu (7.17, 0.01, 3.59); Cu (7.18, 0.02, 7.21); Cu (7.20, 1.82, 1.81); Cu (7.18, 1.81, 5.40); Cu (8.98, 0.00, 1.80); Cu (8.95, 0.01, 5.38); Cu (8.97, 1.79, 0.05); Cu (8.96, 1.79, 3.59); Cu (8.96, 1.83, 7.18); Cu (10.78, -0.01, 7.19); Cu (10.79, 1.81, 5.41); Cu (12.61, -0.02, 5.39); Cu (12.58, 1.77, 7.17)

Relaxed (Å):
Cu -5.51 2.01 5.74
Cu -3.98 2.89 4.12
Cu -3.88 0.41 4.67
Cu -4.25 4.11 6.28
Cu -0.16 1.32 2.26
Cu -1.29 -0.70 3.59
Cu -3.19 2.01 6.34
Cu -1.91 1.62 3.97
Cu -2.11 4.13 4.99
Cu 0.32 0.82 4.56
Cu -1.74 0.08 5.93
Cu -2.08 3.48 2.58
Cu -0.02 3.29 3.92
Cu -1.96 3.83 7.48
Cu -1.52 1.30 8.07
Cu 0.09 4.58 6.09
Cu -0.76 2.38 6.07
Cu 0.44 2.97 8.01
Cu -0.75 -1.12 7.80
Cu 1.70 2.54 5.80
Cu 0.14 -1.40 5.50
Cu 0.72 0.66 7.08
Cu 1.73 -1.47 7.38
Cu 2.43 -0.26 5.27
Cu 1.99 -2.85 5.32
Cu 3.29 0.95 7.03
Cu 3.43 -1.53 1.67
Cu 1.41 -0.94 3.18
Cu 3.94 -1.83 6.47
Cu 1.98 2.02 3.33
Cu 3.89 2.03 4.86
Cu 3.68 0.29 3.14
Cu 3.75 -2.01 4.01
Cu 2.11 0.59 1.36
Cu 4.09 2.46 2.31
Cu 5.04 -0.08 5.30
Cu 5.94 -2.31 5.09
Cu 5.91 1.34 3.55
Cu 5.68 -1.08 2.96
Cu 7.34 -0.37 4.56

---

**Letter cut from zinc oxide, Zn11O11**

Root-mean-square spreads of the atoms along three axes (Å): as cut 3.3 × 2.8 × 0.8, relaxed 5.3 × 2.0 × 0.7

Energy released: 21.5 eV, ±2%

As cut (Å):
Zn (-4.56, -0.01, 0.02); Zn (-4.53, 0.01, 4.53); Zn (-4.54, 0.00, 9.10); O (-3.41, -1.13, 3.42); O (-3.38, -1.12, 7.95); O (-3.42, 1.16, 1.18); O (-3.42, 1.16, 5.70); Zn (-2.27, 0.02, 2.31); Zn (-2.28, -0.03, 6.80); O (-1.15, -1.15, 5.69); O (-1.09, 1.13, 7.97); Zn (0.01, -0.05, 4.54); O (1.16, 1.16, 5.68); Zn (2.29, 0.01, 2.30); Zn (2.28, -0.00, 6.83); O (3.39, -1.17, 1.16); O (3.41, -1.13, 5.71); O (3.41, 1.12, 3.40); O (3.43, 1.13, 7.96); Zn (4.52, -0.02, -0.01); Zn (4.53, -0.05, 4.54); Zn (4.57, 0.03, 9.08)

Relaxed (Å):
Zn (-0.25, 1.95, 1.96); Zn (-4.19, 0.93, 6.02); Zn (-4.78, -0.49, 9.85); O (-4.95, 1.66, 4.55); O (-3.68, -1.11, 11.09); O (-1.88, 1.93, 2.96); O (-5.45, 0.18, 8.33); Zn (-3.58, 1.93, 3.49); Zn (-2.16, -1.00, 10.18); O (-4.04, 0.21, 7.73); O (-0.94, -0.72, 8.94); Zn (-1.74, -0.04, 7.51); O (-2.13, 0.67, 5.90); Zn (6.58, -1.65, 0.33); Zn (-1.02, 1.08, 4.51); O (6.64, -2.35, -1.27); O (3.91, 0.04, 4.02); O (6.52, -0.96, 1.93); O (0.61, 1.11, 3.57); Zn (8.02, -2.38, -2.42); Zn (5.17, -0.47, 2.91); Zn (2.27, 0.56, 3.76)

---

**Ring cut from silver, Ag66**

Root-mean-square spreads of the atoms along three axes (Å): as cut 5.1 × 5.0 × 1.4, relaxed 3.5 × 2.9 × 2.2

Energy released: 21.7 eV, error not measured